# Conformers, calculated (gas phase, atoms numbered as in the SMILES, hydrogens last, ±0.1 kcal/mol)

## COc1nccc([N+](=O)[O-])n1

conformer,shape,relative energy (kcal/mol)
1,C1-O2-C3-N4 -180°; C6-C7-N8-O9 180°,0.00
2,C1-O2-C3-N4 0°; C6-C7-N8-O9 -180°,0.54

## C#CC[C@@H]1C=C([Si](C)(C)C)C1

conformer,shape,relative energy (kcal/mol)
1,C2-C3-C4-C5 -70°; C5-C6-Si7-C8 119°,0.00
2,C2-C3-C4-C5 50°; C5-C6-Si7-C8 -120°,0.23

## C=Cc1ccc2cccc(CC)c2c1

conformer,shape,relative energy (kcal/mol)
1,C1-C2-C3-C4 1°; C9-C10-C11-C12 -101°,0.00
2,C1-C2-C3-C4 0°; C9-C10-C11-C12 2°,0.49
3,C1-C2-C3-C4 -156°; C9-C10-C11-C12 101°,0.82
4,C1-C2-C3-C4 159°; C9-C10-C11-C12 1°,1.31